# Geometry (calculated, gas phase, Å, at the energy minimum)

15
C5H7ClO2
H -0.094 -1.576 0.826
C 0.316 -0.936 0.042
C -0.283 2.071 1.891
C 0.120 0.864 1.504
H 0.672 0.225 2.180
H 2.106 -0.621 -0.587
H -0.090 2.438 2.883
H 0.159 -2.366 -1.592
O -0.113 0.394 0.255
O 1.706 -1.055 0.173
H -1.156 -0.982 -3.113
C -0.870 -0.612 -2.139
C -0.153 -1.367 -1.312
Cl -1.135 3.139 0.847
H -1.185 0.382 -1.857

Structure: C=C[C@@H](O)O/C=C\Cl

31
C14H15NO
H -1.670 0.892 -2.149
C -2.657 -1.442 1.754
H 0.851 0.331 2.247
C -0.794 -0.126 0.988
C 1.792 -1.624 0.378
C -0.958 0.928 -1.321
C -1.910 2.973 -0.680
C 1.641 -0.238 0.346
C -1.396 -0.901 1.972
H 2.868 -3.325 -0.359
C -3.280 -1.183 0.544
H 0.001 0.534 -1.654
H 1.140 -2.219 1.005
H -0.876 -1.078 2.905
H -1.632 3.988 -0.413
H -2.476 2.525 0.140
H 4.090 0.480 -1.895
H 0.585 1.507 0.965
C 3.452 -0.114 -1.256
H -3.145 -2.046 2.504
C 3.596 -1.495 -1.215
H 2.357 1.585 -0.521
C 2.479 0.510 -0.478
H 4.349 -1.981 -1.820
C 2.763 -2.250 -0.395
O -0.711 2.268 -0.932
C -1.516 0.082 -0.200
N -2.730 -0.431 -0.415
H -4.262 -1.583 0.330
C 0.588 0.442 1.193
H -2.544 2.990 -1.571

Structure: COCc1ncccc1Cc1ccccc1

19
C5H9BO4
O -0.969 -0.471 -1.515
H 1.985 0.419 2.301
O -2.199 1.143 0.156
C 0.726 -0.236 0.204
C 0.527 -2.025 -2.948
H 1.726 -0.620 0.365
C 0.181 0.587 1.122
H -1.906 0.558 -0.566
H -0.360 -2.633 -2.793
H 1.173 1.995 2.394
B -1.256 1.272 1.106
C 0.132 -0.714 -1.057
O -1.510 2.063 2.192
H 0.288 -1.210 -3.627
O 0.997 -1.506 -1.699
H 0.494 0.635 3.241
H -2.388 2.446 2.129
H 1.342 -2.623 -3.336
C 1.018 0.919 2.329

Structure: COC(=O)/C=C(/C)B(O)O

19
C5H9BO4
H -1.723 -1.918 3.043
H -1.778 -0.498 4.125
H 3.002 2.554 -0.936
O -0.895 -0.145 2.352
B 1.721 1.187 -1.407
C -0.866 -0.457 1.042
C 0.555 0.246 -0.924
H -0.840 -1.305 -1.511
O 2.307 2.037 -0.524
C -0.071 -0.672 -1.937
H -2.880 -0.619 2.724
O 2.173 1.183 -2.695
H 0.696 -1.307 -2.388
H -0.516 -0.085 -2.745
H 1.711 0.562 -3.259
C 0.196 0.325 0.370
O -1.621 -1.261 0.548
H 0.717 1.019 1.016
C -1.888 -0.846 3.105

Structure: COC(=O)/C=C(\C)B(O)O

18
C6H8N2O2
C -1.161 0.890 -1.740
C -2.004 -0.224 -2.209
N -2.609 -1.143 -2.566
H 0.263 -1.360 -2.356
H 1.835 -0.689 -1.668
C 0.760 -0.755 -1.608
H -0.831 -1.172 -0.125
N 0.110 0.487 -1.159
O -0.769 0.644 1.749
H 0.713 0.710 3.856
H -0.967 1.548 -2.585
C 0.334 0.176 1.840
C 1.258 0.310 3.009
H -1.710 1.449 -0.984
C 0.105 -0.655 -0.295
H 2.066 0.988 2.740
H 1.699 -0.653 3.253
O 0.908 -0.552 0.848

Structure: CC(=O)O[C@@H]1C[N@@]1CC#N

33
C13H16O3S
C -0.939 -2.137 -0.387
C 1.105 -1.169 0.734
C 2.635 1.038 2.735
H -0.831 0.206 2.051
H 4.506 0.573 1.877
H -2.732 -2.928 -1.262
H 2.372 -0.500 -1.768
C 1.703 0.138 0.197
H -3.272 0.028 1.790
H 1.355 -1.231 1.793
C -2.319 -2.240 -0.537
H -2.633 1.989 -1.733
C 0.867 0.876 -2.105
C -1.854 1.265 -1.967
H -1.895 0.994 -3.018
H -4.236 -1.545 0.136
O -0.258 2.361 -0.241
H -1.934 0.393 -1.324
C 3.433 0.611 1.756
C -3.165 -1.464 0.248
H 1.195 1.001 0.616
H -0.284 -2.749 -0.994
C -2.622 -0.583 1.179
C -1.244 -0.485 1.326
O -0.192 3.156 -2.590
H 3.093 1.361 3.656
C 1.657 0.168 -1.298
H 0.947 0.782 -3.180
O 3.095 0.179 0.515
H 1.602 -2.002 0.233
H 1.561 1.097 2.657
C -0.385 -1.266 0.551
S -0.328 2.086 -1.647

Structure: C=CO[C@@H](/C=C\S(C)(=O)=O)Cc1ccccc1